Geometry, computed (gas phase, Å, at the energy minimum)

24
C10H12O2
H -3.9908 1.3985 3.2934
C -3.5004 1.1782 1.1560
H -0.1137 -0.7449 -1.5683
C 1.2046 0.1851 -0.1190
O 3.9612 -0.5993 -0.9368
H 3.8059 -1.0560 -2.9869
H 2.2421 0.3315 0.1391
C -2.0444 1.2617 1.3266
C 4.0060 -2.0216 -1.0415
H -5.3756 0.7837 2.2520
O -4.2403 2.3805 1.4282
H 4.9789 -2.4326 -1.2767
C 3.2964 -1.2098 -2.0409
C -1.1749 0.6744 0.4896
C 0.2603 0.7467 0.6686
H -3.8464 0.6408 0.2798
C -4.4089 1.2683 2.3028
C 0.9266 -0.6061 -1.3031
H -1.6884 1.8340 2.1767
H -1.5697 0.1233 -0.3557
H 0.5962 1.3181 1.5264
H 3.4195 -2.5486 -0.2996
C 1.8208 -1.1845 -2.1254
H 1.4352 -1.7214 -2.9849

Structure: C(/C=C\[C@@H]1CO1)=C/C=C/[C@H]1CO1

36
C15H13BClNO5
O -0.2051 3.1404 0.3405
H -2.3785 -6.9443 1.5885
H 0.3945 -5.6120 2.0645
H -1.9288 -6.0343 3.0333
C -1.9331 -3.2166 2.8736
C -0.0607 -5.6159 1.0734
C 2.4725 4.3987 -3.0783
C -1.4720 -5.0530 1.1736
H -3.3622 -5.5667 2.0969
H -0.4599 -2.8756 -0.1401
H -2.4047 -3.9308 3.5336
C -2.3469 -5.9510 2.0299
C -0.1874 -0.2819 0.5216
H 0.5152 5.7299 -0.8275
C 0.5268 2.8428 -0.5533
N -1.8752 -1.9626 3.3401
O 2.0235 3.3114 -2.4220
C -1.4355 -3.6107 1.6350
B 2.2691 6.9838 -3.1043
O 0.8551 1.5340 -0.8735
H 3.2997 8.0073 -4.3838
C -0.8447 -2.6309 0.8402
H -1.2718 -0.0330 2.9555
H 0.5536 -5.0136 0.4080
C 1.1895 3.7754 -1.4513
C -0.7745 -1.3222 1.3039
O 1.6827 8.1178 -2.6248
C 1.9572 5.5586 -2.5704
O 3.1782 7.0966 -4.1081
C -1.3086 -1.0434 2.5698
H 3.1538 4.2113 -3.8886
H -0.0890 -6.6370 0.6977
C 0.2948 0.6103 -0.1241
Cl -2.1813 -5.0829 -0.5028
H 1.0423 7.9677 -1.9303
C 1.1115 5.1324 -1.4965

Structure: CC(C)(Cl)c1cncc(C#COC(=O)c2cc(B(O)O)co2)c1

19
C9H7BrFN
H 0.4800 3.2542 -0.9732
H -1.3775 1.5981 -0.9360
Br -2.8167 -2.9795 -0.9763
C 1.7260 2.0495 0.2754
C 0.8514 -0.0392 1.0154
C -0.4608 1.3931 -0.3979
C -0.3331 0.2048 0.3212
C -1.4432 -0.8117 0.3057
N 0.8893 -3.2247 -0.5862
H 2.8130 0.7073 1.5320
H -1.2495 -1.2575 -1.8101
H -2.4086 -0.3220 0.1874
C 0.5673 2.3274 -0.4267
H 0.9679 -0.9600 1.5709
C 1.8910 0.8828 0.9989
C -0.0742 -2.6013 -0.7296
F 2.7231 2.9465 0.2564
H -1.4685 -1.3805 1.2343
C -1.2768 -1.7873 -0.8617

Structure: N#C[C@@H](Br)Cc1ccc(F)cc1

22
C8H11BrOS
C -1.1779 -1.5397 -0.2602
H 0.3991 -2.7256 0.5733
H -1.9672 -2.1140 0.2175
H -2.2316 2.1959 1.7503
H 0.9698 0.9490 1.2935
H -2.5595 -0.0802 -1.0275
H -0.8604 0.4410 -1.0258
H 4.1057 0.2941 -1.6387
C 0.1082 -1.6759 0.5509
C 3.2409 0.1409 -1.0161
H -0.1438 -1.3824 1.5712
C -2.1023 1.8310 0.7359
H -3.0255 1.9955 0.1730
Br -0.9918 -2.3441 -2.0290
C 1.5503 0.4465 0.5337
O -1.7950 0.4566 0.8193
C 2.6939 0.9980 -0.1039
C -1.6226 -0.1081 -0.4623
C 1.2436 -0.8144 0.0942
S 2.3632 -1.3239 -1.1075
H -1.2917 2.3828 0.2506
H 3.0946 1.9770 0.1076

Structure: COC[C@@H](Br)Cc1cccs1